Enthalpies of homolysis (computed, isolated molecules, 298.15 K, some bonds left out, machine-learned potential, ±2 kJ/mol):

**CNc1nncc(O)n1**

| bond | radicals formed | enthalpy of homolysis (kJ/mol) |
| --- | --- | --- |
| C-N | methyl radical, [CH3] + [NH]c1nncc(O)n1 | 357 |
| C-H | [CH2]Nc1nncc(O)n1 + hydrogen atom, [H] | 389 |
| O-H | CNc1nncc([O])n1 + hydrogen atom, [H] | 400 |
| N-H | C[N]c1nncc(O)n1 + hydrogen atom, [H] | 422 |
| C-N | C[NH] + Oc1cnn[c]n1 | 459 |
| C-H | CNc1nn[c]c(O)n1 + hydrogen atom, [H] | 462 |
| C-O | CNc1n[c]cnn1 + hydroxyl radical, [OH] | 476 |

**CNc1nocc1Cl**

| bond | radicals formed | enthalpy of homolysis (kJ/mol) |
| --- | --- | --- |
| C-N | methyl radical, [CH3] + [NH]c1nocc1Cl | 328 |
| C-H | [CH2]Nc1nocc1Cl + hydrogen atom, [H] | 391 |
| N-H | C[N]c1nocc1Cl + hydrogen atom, [H] | 393 |
| C-Cl | CNc1[c]con1 + chlorine atom, [Cl] | 425 |
| C-N | C[NH] + Clc1[c]noc1 | 460 |
| C-H | CNc1no[c]c1Cl + hydrogen atom, [H] | 499 |

**CNc1nsc(S)n1**

| bond | radicals formed | enthalpy of homolysis (kJ/mol) |
| --- | --- | --- |
| C-N | methyl radical, [CH3] + [NH]c1nsc(S)n1 | 333 |
| S-H | CNc1nsc([S])n1 + hydrogen atom, [H] | 336 |
| C-S | CNc1n[c]sn1 + sulfanyl radical, [SH] | 370 |
| C-H | [CH2]Nc1nsc(S)n1 + hydrogen atom, [H] | 388 |
| N-H | C[N]c1nsc(S)n1 + hydrogen atom, [H] | 399 |
| C-N | C[NH] + Sc1n[c]ns1 | 455 |

**CNc1onnc1F**

| bond | radicals formed | enthalpy of homolysis (kJ/mol) |
| --- | --- | --- |
| C-N | methyl radical, [CH3] + [NH]c1onnc1F | 286 |
| N-H | C[N]c1onnc1F + hydrogen atom, [H] | 352 |
| C-H | [CH2]Nc1onnc1F + hydrogen atom, [H] | 390 |
| C-F | CNc1[c]nno1 + fluorine atom, [F] | 529 |

**COB(O)c1nnns1**

| bond | radicals formed | enthalpy of homolysis (kJ/mol) |
| --- | --- | --- |
| C-O | methyl radical, [CH3] + [O]B(O)c1nnns1 | 398 |
| O-H | COB([O])c1nnns1 + hydrogen atom, [H] | 505 |
| C-B | CO[B]O + [c]1nnns1 | 533 |
| B-O | methoxy radical, C[O] + O[B]c1nnns1 | 594 |
| B-O | CO[B]c1nnns1 + hydroxyl radical, [OH] | 637 |

**COC#CC1CCCN1**

| bond | radicals formed | enthalpy of homolysis (kJ/mol) |
| --- | --- | --- |
| C-O | methyl radical, [CH3] + [O]C#CC1CCCN1 | 202 |
| C-H | COC#C[C]1CCCN1 + hydrogen atom, [H] | 330 |
| C-H | COC#CC1CC[CH]N1 + hydrogen atom, [H] | 381 |
| N-H | COC#CC1CCC[N]1 + hydrogen atom, [H] | 392 |
| C-H | COC#CC1C[CH]CN1 + hydrogen atom, [H] | 408 |
| C-H | COC#CC1[CH]CCN1 + hydrogen atom, [H] | 412 |
| C-H | [CH2]OC#CC1CCCN1 + hydrogen atom, [H] | 416 |
| C-C | [C]#COC + [CH]1CCCN1 | 448 |
| C-O | methoxy radical, C[O] + [C]#CC1CCCN1 | 463 |

**COC#Cc1ccsc1**

| bond | radicals formed | enthalpy of homolysis (kJ/mol) |
| --- | --- | --- |
| C-O | methyl radical, [CH3] + [O]C#Cc1ccsc1 | 178 |
| C-H | [CH2]OC#Cc1ccsc1 + hydrogen atom, [H] | 418 |
| C-O | methoxy radical, C[O] + [C]#Cc1ccsc1 | 455 |
| C-H | COC#Cc1[c]csc1 + hydrogen atom, [H] | 487 |
| C-H | COC#Cc1c[c]sc1 + hydrogen atom, [H] | 492 |
| C-H | COC#Cc1[c]scc1 + hydrogen atom, [H] | 497 |
| C-C | [C]#COC + [c]1ccsc1 | 559 |

**COC(=O)C1(CN)CC1**

| bond | radicals formed | enthalpy of homolysis (kJ/mol) |
| --- | --- | --- |
| C-N | [CH2]C1(C(=O)OC)CC1 + amino radical, [NH2] | 353 |
| C-O | methyl radical, [CH3] + NCC1(C([O])=O)CC1 | 366 |
| C-C | COC(=O)[C]1CC1 + [CH2]N | 387 |
| C-H | COC(=O)C1([CH]N)CC1 + hydrogen atom, [H] | 389 |
| C-H | [CH2]OC(=O)C1(CN)CC1 + hydrogen atom, [H] | 417 |
| C-O | methoxy radical, C[O] + NCC1([C]=O)CC1 | 417 |
| N-H | COC(=O)C1(C[NH])CC1 + hydrogen atom, [H] | 424 |
| C-C | CO[C]=O + NC[C]1CC1 | 434 |
| C-H | COC(=O)C1(CN)[CH]C1 + hydrogen atom, [H] | 456 |